## Acidities of CCOc1cc(NC#N)c(C(=O)OC(=O)Nc2cc[nH]c2)nn1 (calculated, gas phase, 298.15 K, from a machine-learned potential, ±3 kJ/mol)

| ion formed | atom | deprotonation enthalpy (kJ/mol) |
| --- | --- | --- |
| CCOc1cc([N-]C#N)c(C(=O)OC(=O)Nc2cc[nH]c2)nn1 | N | 1349 |
| CCOc1cc(NC#N)c(C(=O)OC(=O)[N-]c2cc[nH]c2)nn1 | N | 1400 |
| CCOc1cc(NC#N)c(C(=O)OC(=O)Nc2cc[n-]c2)nn1 | N | 1403 |